# Bonds broken and formed, calculated (gas phase, 298.15 K, bond dissociation enthalpies in kcal/mol, machine-learned potential, ±0.5 kcal/mol)

C#CCCCN(C)C + C -> C#CC(C)CCN(C)C + [H][H]: ΔH 12.1 kcal/mol
  broken: C-H in C#CCCCN(C)C 89.3, C-H in C 104.7
  formed: C-C in C#CC(C)CCN(C)C 77.8, H-H in [H][H] 104.1

C#CCCCOC + [H][H] -> C#CCC + COC: ΔH -6.3 kcal/mol
  broken: C-C in C#CCCCOC 88.1, H-H in [H][H] 104.1
  formed: C-H in C#CCC 102.4, C-H in COC 96.1

C#CCCCS(C)=O + BrBr -> Br + C#CCCC(Br)S(C)=O: ΔH -10.0 kcal/mol
  broken: H-C in C#CCCCS(C)=O 98.4, Br-Br in BrBr 46.0
  formed: H-Br in Br 87.2, C-Br in C#CCCC(Br)S(C)=O 67.2

C#CCCF + OO -> C#CCO + OCF: ΔH -52.9 kcal/mol
  broken: C-C in C#CCCF 80.7, O-O in OO 50.1
  formed: C-O in C#CCO 80.6, C-O in OCF 103.1